Enthalpies of isomers of C12H15NO, computed (isolated molecules, 298.15 K, machine-learned potential, ±0.01 eV)

isomer: relative enthalpy (eV)
- C=CCC/C(=N/C)Oc1ccccc1: 0.008
- C=CCC/C(=N\C)Oc1ccccc1: 0.000